Computed reaction thermochemistry (gas phase, 298.15 K, ±0.6 kcal/mol)

| reaction | type | reaction enthalpy (kcal/mol) | Gibbs energy of reaction (kcal/mol) | log10 K |
| --- | --- | --- | --- | --- |
| COCCC(C)=O + methane (C) ⇌ acetone (CC(C)=O) + CCOC | exchange of groups with methane | 2.3 | 0.5 | -0.4 |
| COCCC(C)=O + chlorine (ClCl) ⇌ CC(=O)CCOCCl + hydrogen chloride (Cl) | chlorination of a saturated carbon | -32.8 | -31.6 | 23.1 |
| COCCC(C)=O + hydrogen cyanide (C#N) ⇌ COCCC(C)(O)C#N | addition of hydrogen cyanide to the carbonyl group | -14.1 | -1.3 | 1.0 |
| COCCC(C)=O + hydroxylamine (NO) ⇌ COCCC(C)=NO + water (O) | oxime formation | -11.0 | -8.5 | 6.3 |